Enthalpies of homolysis, calculated (gas phase, 298.15 K, ±0.4 kcal/mol)

N=C(O)CBr

bond  radicals formed                    enthalpy of homolysis (kcal/mol)
C-O   N=[C]CBr + hydroxyl radical, [OH]  109.2
C-C   N=[C]O + [CH2]Br                   93.2
C-Br  [CH2]C(=N)O + bromine atom, [Br]   62.3
N-H   [N]=C(O)CBr + hydrogen atom, [H]   102.2
O-H   N=C([O])CBr + hydrogen atom, [H]   103.1
C-H   N=C(O)[CH]Br + hydrogen atom, [H]  92.5

C=CCCS(=O)(=O)O

bond  radicals formed                            enthalpy of homolysis (kcal/mol)
C-C   vinyl radical, [CH]=C + [CH2]CS(=O)(=O)O   101.9
C-C   allyl radical, [CH2]C=C + [CH2]S(=O)(=O)O  79.8
C-S   [CH2]CC=C + O=[S](=O)O                     80.7
O-S   C=CCC[S](=O)=O + hydroxyl radical, [OH]    91.0
C-H   [CH]=CCCS(=O)(=O)O + hydrogen atom, [H]    111.9
C-H   C=[C]CCS(=O)(=O)O + hydrogen atom, [H]     108.4
C-H   C=C[CH]CS(=O)(=O)O + hydrogen atom, [H]    86.3
C-H   C=CC[CH]S(=O)(=O)O + hydrogen atom, [H]    101.3
O-H   C=CCCS([O])(=O)=O + hydrogen atom, [H]     109.5

CSC=CCC(F)F

bond  radicals formed                       enthalpy of homolysis (kcal/mol)
C-S   methyl radical, [CH3] + FC(F)CC=C[S]  67.5
C-S   C[S] + [CH]=CCC(F)F                   85.7
C-C   [CH]=CSC + [CH2]C(F)F                 104.0
C-C   [CH2]C=CSC + F[CH]F                   78.4
C-F   CSC=CC[CH]F + fluorine atom, [F]      121.9
C-H   [CH2]SC=CCC(F)F + hydrogen atom, [H]  94.3
C-H   CS[C]=CCC(F)F + hydrogen atom, [H]    103.6
C-H   CSC=[C]CC(F)F + hydrogen atom, [H]    109.5
C-H   CSC=C[CH]C(F)F + hydrogen atom, [H]   84.4
C-H   CSC=CC[C](F)F + hydrogen atom, [H]    102.1

[C-]#[N+]CC(C)(C)C

bond  radicals formed                                enthalpy of homolysis (kcal/mol)
C-C   [C-]#[N+][CH2] + tert-butyl radical, C[C](C)C  83.6
C-C   [C-]#[N+]C[C](C)C + methyl radical, [CH3]      89.2
C-H   [C-]#[N+][CH]C(C)(C)C + hydrogen atom, [H]     94.4
C-H   [C-]#[N+]CC([CH2])(C)C + hydrogen atom, [H]    102.8

CC(C#N)CCN

bond  radicals formed                       enthalpy of homolysis (kcal/mol)
C-C   methyl radical, [CH3] + N#C[CH]CCN    83.3
C-C   C[CH]CCN + [C]#N                      120.5
C-C   C[CH]C#N + [CH2]CN                    82.6
C-C   [CH2]C(C)C#N + [CH2]N                 84.8
C-N   [CH2]CC(C)C#N + amino radical, [NH2]  86.6
C-H   [CH2]C(C#N)CCN + hydrogen atom, [H]   103.4
C-H   C[C](C#N)CCN + hydrogen atom, [H]     90.1
C-H   CC(C#N)[CH]CN + hydrogen atom, [H]    101.0
C-H   CC(C#N)C[CH]N + hydrogen atom, [H]    92.3
N-H   CC(C#N)CC[NH] + hydrogen atom, [H]    99.4

C=CCOC=CC(C)=O

bond  radicals formed                          enthalpy of homolysis (kcal/mol)
C-C   vinyl radical, [CH]=C + [CH2]OC=CC(C)=O  99.3
C-O   allyl radical, [CH2]C=C + CC(=O)C=C[O]   51.4
C-O   C=CC[O] + [CH]=CC(C)=O                   102.7
C-C   [CH]=COCC=C + acetyl radical, C[C]=O     99.1
C-C   C=CCOC=C[C]=O + methyl radical, [CH3]    83.0
C-H   [CH]=CCOC=CC(C)=O + hydrogen atom, [H]   112.2
C-H   C=[C]COC=CC(C)=O + hydrogen atom, [H]    109.9
C-H   C=C[CH]OC=CC(C)=O + hydrogen atom, [H]   83.6
C-H   C=CCO[C]=CC(C)=O + hydrogen atom, [H]    110.1
C-H   C=CCOC=[C]C(C)=O + hydrogen atom, [H]    112.2
C-H   [CH2]C(=O)C=COCC=C + hydrogen atom, [H]  96.2

NCNC(=O)CCl

bond  radicals formed                        enthalpy of homolysis (kcal/mol)
C-N   amino radical, [NH2] + [CH2]NC(=O)CCl  83.0
C-N   [CH2]N + [NH]C(=O)CCl                  95.5
C-N   [NH]CN + O=[C]CCl                      99.0
C-C   NCN[C]=O + [CH2]Cl                     85.7
C-Cl  [CH2]C(=O)NCN + chlorine atom, [Cl]    80.2
N-H   [NH]CNC(=O)CCl + hydrogen atom, [H]    102.2
C-H   N[CH]NC(=O)CCl + hydrogen atom, [H]    91.4
N-H   NC[N]C(=O)CCl + hydrogen atom, [H]     111.0
C-H   NCNC(=O)[CH]Cl + hydrogen atom, [H]    93.2

Fc1ccc(F)nn1

bond  radicals formed                      enthalpy of homolysis (kcal/mol)
C-F   fluorine atom, [F] + Fc1cc[c]nn1     125.3
C-H   Fc1[c]cc(F)nn1 + hydrogen atom, [H]  113.9